# Isomers, calculated (gas phase, 298.15 K)

## C6H14N4Si (±2 kJ/mol)

| isomer | enthalpy above the lowest of these (kJ/mol) |
| --- | --- |
| CCC[Si](C)(C)n1cnnn1 | 123 |
| C[Si](C)(CCN)c1nnc[nH]1 | 106 |
| CC[Si](C)(C)n1cnc(N)n1 | 0 |

## C10H14N2O2 (±3 kJ/mol)

| isomer | enthalpy above the lowest of these (kJ/mol) |
| --- | --- |
| CN(C)c1cccc(C(=O)OCN)c1 | 7 |
| COC(=O)c1nccc(C(C)(C)C)n1 | 0 |

## C7H8N2O (±1.9 kJ/mol)

| isomer | enthalpy above the lowest of these (kJ/mol) |
| --- | --- |
| C#CCOc1c[nH]cc1N | 299 |
| Cc1cnccc1/C=N/O | 181 |
| C=Cc1cnn(CC=O)c1 | 177 |
| Cc1ccnc(/C=N/O)c1 | 169 |
| c1cc2c(nn1)OCCC2 | 138 |
| N#C[C@H]1CC[C@@H](C#N)OC1 | 106 |
| C=Cn1cncc1C(C)=O | 90 |
| Cc1cncc(C=O)c1N | 0 |

## C15H17F5O2S (±1.4 kJ/mol)

| isomer | enthalpy above the lowest of these (kJ/mol) |
| --- | --- |
| C=C[C@H]1CS[C@@]23[C@H](CC[C@]2(C(=O)O)C(F)(F)F)C[C@@H](C(F)F)[C@@H]13 | 187 |
| C=C[C@H]1CS[C@@]23[C@H](CC[C@@]2(C(=O)O)C(F)(F)F)C[C@H](C(F)F)[C@@H]13 | 181 |
| C=C[C@H]1CS[C@]23[C@@H](CC[C@]2(C(=O)O)C(F)(F)F)C[C@@H](C(F)F)[C@H]13 | 161 |
| C=C[C@H]1CS[C@]23[C@H](CC[C@@]2(C(=O)O)C(F)(F)F)C[C@@H](C(F)F)[C@@H]13 | 0 |

## C9H18N2 (±0.9 kJ/mol)

| isomer | enthalpy above the lowest of these (kJ/mol) |
| --- | --- |
| NN[C@H]1CCC[C@@H]2CCC[C@H]21 | 11 |
| NN[C@H]1CCC[C@@H]2CCC[C@@H]21 | 5 |
| NN[C@H]1CCC[C@H]2CCC[C@H]21 | 4 |
| NN[C@H]1CCC[C@H]2CCC[C@@H]21 | 0 |

## C12H12ClN5O3 (±4 kJ/mol)

| isomer | enthalpy above the lowest of these (kJ/mol) |
| --- | --- |
| O=C(OC1CCC1)n1cnc(Cl)c1OCc1nccnn1 | 255 |
| CN(C(=O)O)c1cc(/C(=N\c2ccccn2)NO)[nH]c1Cl | 116 |
| O=C(Nc1cccnc1)[C@H](c1cncnn1)[C@@](O)(Cl)CO | 95 |
| CC(=O)Nc1cc(NN)c(C(=O)Oc2ncc[nH]2)cc1Cl | 0 |

## C11H19N2O2PS (±1.1 kJ/mol)

| isomer | enthalpy above the lowest of these (kJ/mol) |
| --- | --- |
| COC[P@](C)c1cc([C@@H](O)CN)cc(SC)n1 | 0 |
| COC[P@](C)c1cc([C@H](O)CN)cc(SC)n1 | 0 |

## C7H9NO2S (±2 kJ/mol)

| isomer | enthalpy above the lowest of these (kJ/mol) |
| --- | --- |
| C=C[C@H]1C(=O)NC(=O)[C@@H]1SC | 51 |
| CC(C)c1nc(C(=O)O)cs1 | 0 |